Calculated bond dissociation enthalpy by substituent (gas phase, 298.15 K, from a machine-learned potential, ±0.6 kcal/mol)

{"substituent": "dimethylamino", "molecule": "COc1ccc(N(C)C)[nH]1", "product": "COC1=CC=C(N(C)C)[N]1 + [H]", "bond_dissociation_enthalpy_kcal_per_mol": 66.5}
{"substituent": "fluoro", "molecule": "COc1ccc(F)[nH]1", "product": "COC1=CC=C(F)[N]1 + [H]", "bond_dissociation_enthalpy_kcal_per_mol": 72.4}
{"substituent": "acetoxy", "molecule": "COc1ccc(OC(C)=O)[nH]1", "product": "COC1=CC=C(OC(C)=O)[N]1 + [H]", "bond_dissociation_enthalpy_kcal_per_mol": 75.2}
{"substituent": "phenyl", "molecule": "COc1ccc(-c2ccccc2)[nH]1", "product": "COC1=CC=C(c2ccccc2)[N]1 + [H]", "bond_dissociation_enthalpy_kcal_per_mol": 75.5}
{"substituent": "cyclopropyl", "molecule": "COc1ccc(C2CC2)[nH]1", "product": "COC1=CC=C(C2CC2)[N]1 + [H]", "bond_dissociation_enthalpy_kcal_per_mol": 75.6}
{"substituent": "methylthio", "molecule": "COc1ccc(SC)[nH]1", "product": "COC1=CC=C(SC)[N]1 + [H]", "bond_dissociation_enthalpy_kcal_per_mol": 76.0}
{"substituent": "chloro", "molecule": "COc1ccc(Cl)[nH]1", "product": "COC1=CC=C(Cl)[N]1 + [H]", "bond_dissociation_enthalpy_kcal_per_mol": 76.2}
{"substituent": "vinyl", "molecule": "C=Cc1ccc(OC)[nH]1", "product": "C=CC1=CC=C(OC)[N]1 + [H]", "bond_dissociation_enthalpy_kcal_per_mol": 76.4}
{"substituent": "bromo", "molecule": "COc1ccc(Br)[nH]1", "product": "COC1=CC=C(Br)[N]1 + [H]", "bond_dissociation_enthalpy_kcal_per_mol": 77.0}
{"substituent": "tert-butyl", "molecule": "COc1ccc(C(C)(C)C)[nH]1", "product": "COC1=CC=C(C(C)(C)C)[N]1 + [H]", "bond_dissociation_enthalpy_kcal_per_mol": 78.1}
{"substituent": "methyl", "molecule": "COc1ccc(C)[nH]1", "product": "COC1=CC=C(C)[N]1 + [H]", "bond_dissociation_enthalpy_kcal_per_mol": 78.2}
{"substituent": "ethyl", "molecule": "CCc1ccc(OC)[nH]1", "product": "CCC1=CC=C(OC)[N]1 + [H]", "bond_dissociation_enthalpy_kcal_per_mol": 78.3}
{"substituent": "hydroxymethyl", "molecule": "COc1ccc(CO)[nH]1", "product": "COC1=CC=C(CO)[N]1 + [H]", "bond_dissociation_enthalpy_kcal_per_mol": 78.9}
{"substituent": "aminomethyl", "molecule": "COc1ccc(CN)[nH]1", "product": "COC1=CC=C(CN)[N]1 + [H]", "bond_dissociation_enthalpy_kcal_per_mol": 80.0}
{"substituent": "carbamoyl", "molecule": "COc1ccc(C(N)=O)[nH]1", "product": "COC1=CC=C(C(N)=O)[N]1 + [H]", "bond_dissociation_enthalpy_kcal_per_mol": 81.6}
{"substituent": "methylsulfonyl", "molecule": "COc1ccc(S(C)(=O)=O)[nH]1", "product": "COC1=CC=C(S(C)(=O)=O)[N]1 + [H]", "bond_dissociation_enthalpy_kcal_per_mol": 84.5}
{"substituent": "acetyl", "molecule": "COc1ccc(C(C)=O)[nH]1", "product": "COC1=CC=C(C(C)=O)[N]1 + [H]", "bond_dissociation_enthalpy_kcal_per_mol": 84.7}
{"substituent": "nitro", "molecule": "COc1ccc([N+](=O)[O-])[nH]1", "product": "COC1=CC=C([N+](=O)[O-])[N]1 + [H]", "bond_dissociation_enthalpy_kcal_per_mol": 85.0}
{"substituent": "methoxycarbonyl", "molecule": "COC(=O)c1ccc(OC)[nH]1", "product": "COC(=O)C1=CC=C(OC)[N]1 + [H]", "bond_dissociation_enthalpy_kcal_per_mol": 86.2}
{"substituent": "carboxy", "molecule": "COc1ccc(C(=O)O)[nH]1", "product": "COC1=CC=C(C(=O)O)[N]1 + [H]", "bond_dissociation_enthalpy_kcal_per_mol": 86.6}